Calculated bonds broken and formed (gas phase, 298.15 K, bond dissociation enthalpies in kJ/mol, ±2 kJ/mol)

C=NC(=O)CS(C)=O + hydrogen peroxide, OO → CS(=O)CO + C=NC(=O)O
Broken: C-C in C=NC(=O)CS(C)=O 293.6, O-O in hydrogen peroxide, OO 209.5
Formed: C-O in CS(=O)CO 401.7, C-O in C=NC(=O)O 378.8
ΔH = 503.1 - 780.5 = -277.4 kJ/mol